# Computed conformers of Br[C@H]1CNc2ccccc21 (gas phase, atoms numbered as in the SMILES, hydrogens last, ±0.004 eV)

conformer: shape, relative energy (eV)
- 1: differs in other angles, 0.000
- 2: differs in other angles, 0.034